Bond dissociation enthalpy by substituent (computed, gas phase, 298.15 K, from a machine-learned potential, ±0.018 eV)

substituent,molecule,product,bond dissociation enthalpy (eV)
vinyl,C=CCCCN,C=CCC[CH]N + [H],3.987
methyl,CCCCN,CCC[CH]N + [H],3.992
carbamoyl,NCCCC(N)=O,N[CH]CCC(N)=O + [H],4.031
4-methylphenyl,Cc1ccc(CCCN)cc1,Cc1ccc(CC[CH]N)cc1 + [H],3.984
formyl,NCCCC=O,N[CH]CCC=O + [H],4.015

substituent,molecule,product,bond dissociation enthalpy (eV)
hydroxymethyl,CC(CO)CCCN,CC(CO)C[CH]CN + [H],4.290
dimethylphosphoryl,CC(CCCN)P(C)(C)=O,CC(C[CH]CN)P(C)(C)=O + [H],4.220
methyl,CC(C)CCCN,CC(C)C[CH]CN + [H],4.283
dimethoxyphosphoryl,COP(=O)(OC)C(C)CCCN,COP(=O)(OC)C(C)C[CH]CN + [H],4.297
hydroxy,CC(O)CCCN,CC(O)C[CH]CN + [H],4.284

substituent,molecule,product,bond dissociation enthalpy (eV)
methyl,CCC#CCCl,C[CH]C#CCCl + [H],3.825
hydroxymethyl,OCCC#CCCl,OC[CH]C#CCCl + [H],3.920
methoxy,COCC#CCCl,CO[CH]C#CCCl + [H],3.597
methylsulfonyl,CS(=O)(=O)CC#CCCl,CS(=O)(=O)[CH]C#CCCl + [H],3.958
fluoro,FCC#CCCl,F[CH]C#CCCl + [H],3.827